# Calculated heats of reaction (gas phase, 298.15 K, ±1 kcal/mol)

reaction                                                                                     heat of reaction (kcal/mol)  Gibbs energy of reaction (kcal/mol)
CC(C)(C)C(=Cc1ccc([N+](=O)[O-])cc1)C1CC1 + Cl = CC(C)(C)C(C1CC1)C(Cl)c1ccc([N+](=O)[O-])cc1  -10.2                        0.9
CC(C)(C)C(=Cc1ccc([N+](=O)[O-])cc1)C1CC1 + O = CC(C)(C)C(C1CC1)C(O)c1ccc([N+](=O)[O-])cc1    -5.7                         6.2